# Calculated bond strengths (isolated molecules, 298.15 K, from a machine-learned potential, ±1.9 kJ/mol)

## C=C(C)B(O)O

| bond | radicals formed | bond dissociation enthalpy (kJ/mol) |
| --- | --- | --- |
| C-C | C=[C]B(O)O + methyl radical, [CH3] | 390.0 |
| C-B | C=[C]C + O[B]O | 466.5 |
| B-O | C=C(C)[B]O + hydroxyl radical, [OH] | 625.0 |
| C-H | [CH]=C(C)B(O)O + hydrogen atom, [H] | 455.6 |
| C-H | [CH2]C(=C)B(O)O + hydrogen atom, [H] | 368.8 |
| O-H | C=C(C)B([O])O + hydrogen atom, [H] | 480.1 |

## O=C(Nc1cccc(Cl)c1)c1nnc[nH]1

| bond | radicals formed | bond dissociation enthalpy (kJ/mol) |
| --- | --- | --- |
| C-N | O=[C]c1nnc[nH]1 + [NH]c1cccc(Cl)c1 | 387.4 |
| C-N | [NH]C(=O)c1nnc[nH]1 + Clc1c[c]ccc1 | 483.5 |
| C-Cl | O=C(Nc1c[c]ccc1)c1nnc[nH]1 + chlorine atom, [Cl] | 404.4 |
| C-C | O=[C]Nc1cccc(Cl)c1 + [c]1nnc[nH]1 | 473.3 |
| N-H | O=C([N]c1cccc(Cl)c1)c1nnc[nH]1 + hydrogen atom, [H] | 440.7 |
| C-H | O=C(Nc1[c]ccc(Cl)c1)c1nnc[nH]1 + hydrogen atom, [H] | 478.2 |
| C-H | O=C(Nc1c[c]cc(Cl)c1)c1nnc[nH]1 + hydrogen atom, [H] | 473.2 |
| C-H | O=C(Nc1cc[c]c(Cl)c1)c1nnc[nH]1 + hydrogen atom, [H] | 482.4 |
| C-H | O=C(Nc1[c]c(Cl)ccc1)c1nnc[nH]1 + hydrogen atom, [H] | 482.1 |
| C-H | O=C(Nc1cccc(Cl)c1)c1nn[c][nH]1 + hydrogen atom, [H] | 500.9 |
| N-H | O=C(Nc1cccc(Cl)c1)C1=NN=C[N]1 + hydrogen atom, [H] | 456.3 |

## O=Cc1ccnnn1

| bond | radicals formed | bond dissociation enthalpy (kJ/mol) |
| --- | --- | --- |
| C-C | formyl radical, [CH]=O + [c]1ccnnn1 | 383.2 |
| C-H | O=[C]c1ccnnn1 + hydrogen atom, [H] | 395.7 |
| C-H | O=Cc1[c]cnnn1 + hydrogen atom, [H] | 475.6 |
| C-H | O=Cc1c[c]nnn1 + hydrogen atom, [H] | 453.0 |